Vibrations of CC(=O)c1nc2ccc(C(C)C)cc2[nH]1, C12H14N2O (computed, isolated molecules, harmonic)

Harmonic vibrations (cm^-1): 35, 53, 73, 102, 114, 124, 201, 227, 248, 257, 261, 266, 343, 386, 406, 446, 453, 534, 540, 562, 576, 632, 661, 663, 719, 739, 781, 836, 837, 868, 904, 932, 960, 966, 971, 976, 1004, 1048, 1064, 1132, 1139, 1148, 1165, 1212, 1252, 1266, 1306, 1336, 1345, 1349, 1394, 1402, 1404, 1422, 1466, 1472, 1474, 1477, 1492, 1497, 1509, 1513, 1531, 1562, 1620, 1675, 1741, 3033, 3033, 3035, 3058, 3106, 3111, 3117, 3119, 3132, 3174, 3181, 3182, 3208, 3657
Zero-point energy: 150.4 kcal/mol
Entropy at 298.15 K (vibrations below 60 cm^-1 counted as 60): 494.4 J/(mol K)
Rotational constants (GHz): 1.980, 0.271, 0.252